Bonds broken and formed (calculated, isolated molecules, 298.15 K, bond dissociation enthalpies in kcal/mol, machine-learned potential, ±0.6 kcal/mol)

CC(=O)Oc1cnc(S)cn1 + chlorine (ClCl) → CC(=O)Oc1cnc(S)c(Cl)n1 + hydrogen chloride (Cl): ΔH -29.7 kcal/mol
  broken: C-H in CC(=O)Oc1cnc(S)cn1 108.3, Cl-Cl in chlorine (ClCl) 57.8
  formed: C-Cl in CC(=O)Oc1cnc(S)c(Cl)n1 92.8, H-Cl in hydrogen chloride (Cl) 103.0

CC(O)c1cccs1 + hydrogen ([H][H]) → methane (C) + 2-hydroxymethylthiophene (OCc1cccs1): ΔH -8.9 kcal/mol
  broken: C-C in CC(O)c1cccs1 74.3, H-H in hydrogen ([H][H]) 104.1
  formed: C-H in methane (C) 104.7, C-H in 2-hydroxymethylthiophene (OCc1cccs1) 82.6

CC(C)COC(=O)c1cccc(C(C)(C)C)c1 + chlorine (ClCl) → hydrogen chloride (Cl) + CC(C)(Cl)COC(=O)c1cccc(C(C)(C)C)c1: ΔH -32.4 kcal/mol
  broken: H-C in CC(C)COC(=O)c1cccc(C(C)(C)C)c1 97.2, Cl-Cl in chlorine (ClCl) 57.8
  formed: H-Cl in hydrogen chloride (Cl) 103.0, C-Cl in CC(C)(Cl)COC(=O)c1cccc(C(C)(C)C)c1 84.4